Computed heats of reaction (isolated molecules, 298.15 K, from a machine-learned potential, ±0.03 eV)

{"reaction": "COc1conc1F + chlorine, ClCl → COc1c(F)noc1Cl + hydrogen chloride, Cl", "type": "chlorination of the aromatic ring", "heat_of_reaction_ev": -1.061, "delta_g_ev": -1.061}
{"reaction": "COc1conc1F + chlorine, ClCl → Fc1nocc1OCCl + hydrogen chloride, Cl", "type": "chlorination of a saturated carbon", "heat_of_reaction_ev": -1.267, "delta_g_ev": -1.239}
{"reaction": "COc1conc1F + nitric acid, O[N+](=O)[O-] → COc1c(F)noc1[N+](=O)[O-] + water, O", "type": "nitration of the aromatic ring with nitric acid", "heat_of_reaction_ev": -0.785, "delta_g_ev": -0.746}